Proton affinities (computed, isolated molecules, 298.15 K, ±0.02 eV):

**CC(C)CC(=O)OCO**

ion formed: atom; proton affinity (eV)
CC(C)CC(=[OH+])OCO: O; 8.586
CC(C)CC(=O)[OH+]CO: O; 7.834

**CP(C)(=O)c1cccc(CC2CC2)c1**

CP(C)(=[OH+])c1cccc(CC2CC2)c1: O; 9.767

**NC(=O)c1c[nH]c2cc(Br)ccc12**

NC(=[OH+])c1c[nH]c2cc(Br)ccc12: O; 9.443